**Calculated reaction enthalpies from bond strengths (gas phase, 298.15 K, bond dissociation enthalpies in kJ/mol, ±2 kJ/mol)**

N#CCC=C(c1ccc(F)cc1)C1CC1 + [H][H] -> CC#N + C=C(c1ccc(F)cc1)C1CC1
Broken: C-C in N#CCC=C(c1ccc(F)cc1)C1CC1 391, H-H in [H][H] 435
Formed: C-H in CC#N 403, C-H in C=C(c1ccc(F)cc1)C1CC1 465
ΔH = 826 - 868 = -42 kJ/mol

O=Cc1cocc1[N+](=O)[O-] + [H][H] -> C=O + O=[N+]([O-])c1ccoc1
Broken: C-C in O=Cc1cocc1[N+](=O)[O-] 439, H-H in [H][H] 435
Formed: C-H in C=O 368, C-H in O=[N+]([O-])c1ccoc1 513
ΔH = 874 - 881 = -7 kJ/mol